Calculated bond dissociation enthalpies (gas phase, 298.15 K, machine-learned potential, ±0.5 kcal/mol)

CS(=O)(=O)c1cccc(CO)c1

| bond | radicals formed | bond dissociation enthalpy (kcal/mol) |
| --- | --- | --- |
| C-S | [CH3] + O=[S](=O)c1cccc(CO)c1 | 71.8 |
| C-S | C[S](=O)=O + OCc1c[c]ccc1 | 82.9 |
| C-C | CS(=O)(=O)c1c[c]ccc1 + [CH2]O | 99.7 |
| C-O | [CH2]c1cccc(S(C)(=O)=O)c1 + [OH] | 81.5 |
| C-H | [CH2]S(=O)(=O)c1cccc(CO)c1 + [H] | 104.3 |
| C-H | CS(=O)(=O)c1[c]ccc(CO)c1 + [H] | 114.8 |
| C-H | CS(=O)(=O)c1c[c]cc(CO)c1 + [H] | 113.1 |
| C-H | CS(=O)(=O)c1cc[c]c(CO)c1 + [H] | 113.0 |
| C-H | CS(=O)(=O)c1cccc([CH]O)c1 + [H] | 82.6 |
| O-H | CS(=O)(=O)c1cccc(C[O])c1 + [H] | 105.3 |
| C-H | CS(=O)(=O)c1[c]c(CO)ccc1 + [H] | 114.3 |

NCSCCF

| bond | radicals formed | bond dissociation enthalpy (kcal/mol) |
| --- | --- | --- |
| C-N | [NH2] + [CH2]SCCF | 80.2 |
| C-S | [CH2]N + FCC[S] | 68.5 |
| C-S | NC[S] + [CH2]CF | 74.6 |
| C-C | [CH2]SCN + [CH2]F | 84.2 |
| C-F | [CH2]CSCN + [F] | 112.1 |
| N-H | [NH]CSCCF + [H] | 101.3 |
| C-H | N[CH]SCCF + [H] | 90.6 |
| C-H | NCS[CH]CF + [H] | 92.7 |
| C-H | NCSC[CH]F + [H] | 98.6 |

CN(C)COC(=O)CC=O

| bond | radicals formed | bond dissociation enthalpy (kcal/mol) |
| --- | --- | --- |
| C-N | [CH3] + C[N]COC(=O)CC=O | 81.6 |
| C-N | C[N]C + [CH2]OC(=O)CC=O | 84.0 |
| C-O | [CH2]N(C)C + [O]C(=O)CC=O | 87.1 |
| C-O | CN(C)C[O] + O=[C]CC=O | 100.1 |
| C-C | CN(C)CO[C]=O + [CH2]C=O | 82.4 |
| C-C | [CH2]C(=O)OCN(C)C + [CH]=O | 77.7 |
| C-H | [CH2]N(C)COC(=O)CC=O + [H] | 94.1 |
| C-H | CN(C)[CH]OC(=O)CC=O + [H] | 96.4 |
| C-H | CN(C)COC(=O)[CH]C=O + [H] | 90.6 |
| C-H | CN(C)COC(=O)C[C]=O + [H] | 88.8 |

c1ccc(-c2ncc[nH]2)cc1

| bond | radicals formed | bond dissociation enthalpy (kcal/mol) |
| --- | --- | --- |
| C-C | [c]1ccccc1 + [c]1ncc[nH]1 | 124.6 |
| C-H | [c]1ccc(-c2ncc[nH]2)cc1 + [H] | 113.1 |
| C-H | [c]1cccc(-c2ncc[nH]2)c1 + [H] | 112.7 |
| C-H | [c]1ccccc1-c1ncc[nH]1 + [H] | 114.8 |
| C-H | [c]1c[nH]c(-c2ccccc2)n1 + [H] | 117.5 |
| C-H | [c]1cnc(-c2ccccc2)[nH]1 + [H] | 120.3 |
| N-H | C1=CN=C(c2ccccc2)[N]1 + [H] | 88.7 |

C=Cc1nc(C#N)cs1

| bond | radicals formed | bond dissociation enthalpy (kcal/mol) |
| --- | --- | --- |
| C-C | [CH]=C + N#Cc1cs[c]n1 | 118.4 |
| C-C | C=Cc1n[c]cs1 + [C]#N | 133.1 |
| C-H | [CH]=Cc1nc(C#N)cs1 + [H] | 111.6 |
| C-H | C=[C]c1nc(C#N)cs1 + [H] | 105.3 |
| C-H | C=Cc1nc(C#N)[c]s1 + [H] | 119.7 |

N#CN(C(=O)O)c1ccc(C(F)(F)F)cc1

| bond | radicals formed | bond dissociation enthalpy (kcal/mol) |
| --- | --- | --- |
| C-N | [C]#N + O=C(O)[N]c1ccc(C(F)(F)F)cc1 | 102.8 |
| C-N | N#C[N]c1ccc(C(F)(F)F)cc1 + O=[C]O | 74.2 |
| C-O | N#CN([C]=O)c1ccc(C(F)(F)F)cc1 + [OH] | 109.6 |
| C-N | N#C[N]C(=O)O + FC(F)(F)c1cc[c]cc1 | 98.0 |
| C-C | N#CN(C(=O)O)c1cc[c]cc1 + F[C](F)F | 110.3 |
| C-F | N#CN(C(=O)O)c1ccc([C](F)F)cc1 + [F] | 118.6 |
| O-H | N#CN(C([O])=O)c1ccc(C(F)(F)F)cc1 + [H] | 111.5 |
| C-H | N#CN(C(=O)O)c1[c]cc(C(F)(F)F)cc1 + [H] | 113.8 |
| C-H | N#CN(C(=O)O)c1c[c]c(C(F)(F)F)cc1 + [H] | 114.6 |